Calculated proton affinities (gas phase, 298.15 K, from a machine-learned potential, ±0.02 eV)

C=CC=C(F)C(=O)c1ccc(Cl)cc1:

{"ion_formed": "C=CC=C(F)C(=[OH+])c1ccc(Cl)cc1", "atom": "O", "proton_affinity_ev": 9.021}

C=CC=C(F)C=O:

{"ion_formed": "C=CC=C(F)C=[OH+]", "atom": "O", "proton_affinity_ev": 8.544}

C=CC=C(N)C(=O)CC(C)=O:

{"ion_formed": "C=CC=C([NH3+])C(=O)CC(C)=O", "atom": "N", "proton_affinity_ev": 9.247}
{"ion_formed": "C=CC=C(N)C(=[OH+])CC(C)=O", "atom": "O", "proton_affinity_ev": 9.097}

C=CC=C(N)C(=O)c1ccc(C)cc1:

{"ion_formed": "C=CC=C(N)C(=[OH+])c1ccc(C)cc1", "atom": "O", "proton_affinity_ev": 9.440}
{"ion_formed": "C=CC=C([NH3+])C(=O)c1ccc(C)cc1", "atom": "N", "proton_affinity_ev": 9.387}

C=CC=C(NC(C)=O)C(=O)P(C)C:

{"ion_formed": "C=CC=C(NC(C)=O)C(=O)[PH+](C)C", "atom": "P", "proton_affinity_ev": 9.843}
{"ion_formed": "C=CC=C(NC(C)=[OH+])C(=O)P(C)C", "atom": "O", "proton_affinity_ev": 9.248}
{"ion_formed": "C=CC=C(NC(C)=O)C(=[OH+])P(C)C", "atom": "O", "proton_affinity_ev": 9.231}

C=CC=C(O)C(=O)CCl:

{"ion_formed": "C=CC=C(O)C(=[OH+])CCl", "atom": "O", "proton_affinity_ev": 8.575}

C=CC=C(O)C=O:

{"ion_formed": "C=CC=C(O)C=[OH+]", "atom": "O", "proton_affinity_ev": 8.544}

C=CC=C(OC(F)(F)F)C(=O)c1ccco1:

{"ion_formed": "C=CC=C(OC(F)(F)F)C(=[OH+])c1ccco1", "atom": "O", "proton_affinity_ev": 9.215}

C=CC=C(OC)C(=O)C#N:

{"ion_formed": "C=CC=C(OC)C(=[OH+])C#N", "atom": "O", "proton_affinity_ev": 8.399}
{"ion_formed": "C=CC=C(OC)C(=O)C#[NH+]", "atom": "N", "proton_affinity_ev": 8.105}
{"ion_formed": "C=CC=C([OH+]C)C(=O)C#N", "atom": "O", "proton_affinity_ev": 7.946}

C=CC=C(OC)C(=O)C(=C)C:

{"ion_formed": "C=CC=C(OC)C(=[OH+])C(=C)C", "atom": "O", "proton_affinity_ev": 9.284}

C=CC=C(OC)C(=O)N(C)C:

{"ion_formed": "C=CC=C(OC)C(=[OH+])N(C)C", "atom": "O", "proton_affinity_ev": 9.665}

C=CC=C(Oc1ccccc1)C(=O)Cl:

{"ion_formed": "C=CC=C(Oc1ccccc1)C(=[OH+])Cl", "atom": "O", "proton_affinity_ev": 8.489}
{"ion_formed": "C=CC=C([OH+]c1ccccc1)C(=O)Cl", "atom": "O", "proton_affinity_ev": 8.100}